Calculated tautomers (gas phase, 298.15 K, from a machine-learned potential, ±1.7 kJ/mol)

tautomer A: tautomer B, ΔH (A to B) (kJ/mol), ΔG (A to B) (kJ/mol), B at equilibrium (%)
COC(=O)C=C(O)OO: COC(=O)CC(=O)OO, -52, -53, >99
COC(O)=CC(=O)OO: COC(=O)CC(=O)OO, -36, -41, >99